**Bond dissociation enthalpy by substituent (calculated, isolated molecules, 298.15 K, machine-learned potential, ±0.5 kcal/mol)**

substituent,molecule,product,bond dissociation enthalpy (kcal/mol)
methoxy,COCOc1cccc(Br)c1,COCOc1c[c]cc(Br)c1 + [H],112.6
ethyl,CCCOc1cccc(Br)c1,CCCOc1c[c]cc(Br)c1 + [H],112.7
methylthio,CSCOc1cccc(Br)c1,CSCOc1c[c]cc(Br)c1 + [H],112.7
carboxy,O=C(O)COc1cccc(Br)c1,O=C(O)COc1c[c]cc(Br)c1 + [H],112.9
trifluoromethyl,FC(F)(F)COc1cccc(Br)c1,FC(F)(F)COc1c[c]cc(Br)c1 + [H],113.0